**Acidities (computed, gas phase, 298.15 K, ±0.02 eV)**

OCC1C2CCCC12

| ion formed | atom | deprotonation enthalpy (eV) |
| --- | --- | --- |
| [O-]CC1C2CCCC12 | O | 16.275 |

O=S1(=O)C=CCC1

| ion formed | atom | deprotonation enthalpy (eV) |
| --- | --- | --- |
| O=S1(=O)C=CC[CH-]1 | C | 16.098 |